**Electron affinities of radicals, calculated (isolated molecules, 298.15 K, ±0.02 eV)**

radical: anion | electron affinity (eV)
N#C[CH]CC(Br)CCl: N#C[CH-]CC(Br)CCl | 2.021
N#C[C](Br)CCC1CO1: N#C[C-](Br)CCC1CO1 | 2.081